Geometry and vibrations (calculated, isolated molecules, Å, at the energy minimum)

**C=CCN(C)C(=O)COc1ccccc1, C12H15NO2**

30
C=CCN(C)C(=O)COc1ccccc1
H -0.271 -3.225 -0.661
H -0.331 -2.249 0.804
C 1.408 -1.785 -2.036
C -1.453 -1.459 -0.824
H -3.190 -1.445 -2.017
H 2.123 -0.039 2.063
C 0.878 1.915 0.720
H -1.554 -0.426 -0.511
H 2.203 -1.086 -2.271
H 1.875 1.534 0.552
H 0.557 -1.621 -2.695
H -2.686 3.326 1.259
C -1.690 2.936 1.104
H -2.248 -3.034 -1.975
O 0.076 -0.152 1.741
N 0.991 -1.578 -0.662
C 0.561 3.214 0.321
C -2.343 -2.005 -1.651
H 1.779 -2.802 -2.178
C 1.377 -0.694 1.618
C -0.270 -2.200 -0.279
H -0.945 4.736 0.190
C -1.393 1.645 1.507
H 1.356 -1.628 2.178
C -0.109 1.136 1.315
O 2.973 -0.613 -0.138
H 1.328 3.818 -0.144
C 1.846 -0.963 0.187
C -0.712 3.730 0.506
H -2.137 1.015 1.976

Frequencies (harmonic, cm-1): 35, 43, 63, 79, 88, 96, 113, 180, 190, 246, 276, 309, 347, 390, 416, 424, 445, 506, 521, 564, 575, 618, 636, 706, 734, 767, 783, 801, 844, 912, 928, 948, 963, 984, 1000, 1004, 1014, 1025, 1042, 1049, 1092, 1109, 1128, 1155, 1171, 1190, 1202, 1248, 1287, 1291, 1306, 1319, 1335, 1365, 1374, 1386, 1440, 1461, 1482, 1491, 1493, 1503, 1507, 1534, 1539, 1639, 1651, 1693, 1715, 3032, 3034, 3067, 3108, 3122, 3137, 3141, 3168, 3173, 3184, 3191, 3202, 3209, 3214, 3236
Zero-point energy: 157.2 kcal/mol
Entropy at 298.15 K (vibrations below 60 cm^-1 counted as 60): 510.4 J/(mol K)
Rotational constants (GHz): 0.831, 0.457, 0.368

**C=CCN(C)C(=O)CSC, C7H13NOS**

23
C=CCN(C)C(=O)CSC
H -1.904 3.376 0.770
H -0.340 -0.049 1.857
C 0.691 -2.357 0.579
H 2.469 -2.635 1.665
C 1.881 -1.979 1.041
H -1.149 -1.325 0.215
C -0.201 -1.514 -0.289
S -2.272 1.008 1.008
C -0.491 0.868 1.290
H 1.677 0.662 -2.041
C 1.170 -0.290 -1.934
H -0.149 1.714 1.882
H 0.302 -3.338 0.830
C 0.299 0.894 -0.004
H -1.763 2.540 -0.791
H 1.903 -1.096 -1.883
N 0.387 -0.262 -0.713
H 2.294 -1.008 0.803
H -3.363 2.796 -0.061
H -0.458 -2.077 -1.190
C -2.316 2.588 0.143
H 0.524 -0.455 -2.798
O 0.811 1.940 -0.378

Frequencies (harmonic, cm-1): 43, 60, 66, 99, 109, 124, 153, 171, 190, 280, 321, 332, 411, 458, 522, 566, 608, 697, 732, 773, 807, 896, 918, 946, 981, 984, 1009, 1016, 1024, 1080, 1129, 1159, 1192, 1256, 1282, 1309, 1323, 1365, 1396, 1436, 1448, 1460, 1471, 1480, 1487, 1506, 1513, 1534, 1694, 1713, 3033, 3039, 3050, 3077, 3087, 3095, 3140, 3145, 3146, 3152, 3159, 3173, 3243
Zero-point energy: 121.6 kcal/mol
Entropy at 298.15 K (vibrations below 60 cm^-1 counted as 60): 466.1 J/(mol K)
Rotational constants (GHz): 1.727, 0.761, 0.643

**C=CCN(C)C(=O)Cc1ccccc1, C12H15NO**

29
C=CCN(C)C(=O)Cc1ccccc1
H 0.756 1.663 -3.118
H -1.531 0.075 4.125
H 1.692 -0.300 -0.327
H 1.681 -1.678 0.773
H -1.335 1.068 -1.891
N -0.760 -0.803 -1.257
C 0.618 0.035 1.500
H -1.707 -1.279 -3.057
H 1.936 1.645 0.981
C 1.078 -0.864 0.375
C -0.773 0.422 3.438
C 0.562 0.657 -2.764
H -0.023 1.084 -0.753
H 1.865 -0.233 -4.153
C -0.411 0.552 -1.621
C 0.763 2.124 2.714
C 1.174 1.301 1.670
C 1.174 -0.377 -3.337
O -0.407 -2.683 -0.044
C -0.087 -1.538 -0.330
H 1.205 3.103 2.832
H -2.805 -0.941 -1.705
C -1.859 -1.407 -1.985
C -0.213 1.686 3.601
H -0.795 -1.382 2.269
C -0.361 -0.398 2.395
H 0.994 -1.390 -3.003
H -1.895 -2.463 -1.742
H -0.535 2.322 4.413

Frequencies (harmonic, cm-1): 26, 50, 55, 63, 98, 115, 150, 159, 214, 292, 316, 340, 409, 412, 456, 469, 527, 536, 566, 624, 653, 709, 731, 745, 801, 850, 865, 915, 931, 946, 961, 982, 992, 1008, 1013, 1019, 1024, 1051, 1082, 1101, 1136, 1159, 1173, 1198, 1202, 1223, 1276, 1303, 1311, 1324, 1340, 1369, 1398, 1436, 1447, 1468, 1488, 1489, 1506, 1513, 1532, 1535, 1631, 1653, 1694, 1717, 3032, 3039, 3066, 3090, 3095, 3119, 3146, 3158, 3164, 3172, 3178, 3187, 3196, 3208, 3243
Zero-point energy: 154.2 kcal/mol
Entropy at 298.15 K (vibrations below 60 cm^-1 counted as 60): 493.8 J/(mol K)
Rotational constants (GHz): 1.206, 0.442, 0.380